**Conformers (calculated, isolated molecules, atoms numbered as in the SMILES, hydrogens last, from a machine-learned potential, ±0.1 kcal/mol)**

Cc1ccc(/C=C/c2csc(O)c2)c2c1OCC2

{"conformer": "1", "shape": "C4-C5-C6-C7 -165°; C6-C7-C8-C9 -177°; S10-C11-O12-H27 178°", "delta_e_kcal_per_mol": 0.00}
{"conformer": "2", "shape": "C4-C5-C6-C7 14°; C6-C7-C8-C9 -178°; S10-C11-O12-H27 180°", "delta_e_kcal_per_mol": 0.16}
{"conformer": "3", "shape": "C4-C5-C6-C7 12°; C6-C7-C8-C9 -179°; S10-C11-O12-H27 -3°", "delta_e_kcal_per_mol": 0.42}
{"conformer": "4", "shape": "C4-C5-C6-C7 21°; C6-C7-C8-C9 26°; S10-C11-O12-H27 -178°", "delta_e_kcal_per_mol": 1.57}

Cc1ccc(/C=N/[C@@H]2CCS[C@H](F)[C@@H]2F)c(Cl)c1

{"conformer": "1", "shape": "C4-C5-C6-N7 13°; C6-N7-C8-C9 -140°; N7 on C8 axial; F13 on C12 axial; F15 on C14 equatorial", "delta_e_kcal_per_mol": 0.00}
{"conformer": "2", "shape": "C4-C5-C6-N7 15°; C6-N7-C8-C9 -140°; N7 on C8 axial; F13 on C12 axial; F15 on C14 equatorial", "delta_e_kcal_per_mol": 0.05}
{"conformer": "3", "shape": "C4-C5-C6-N7 -176°; C6-N7-C8-C9 -140°; N7 on C8 axial; F13 on C12 axial; F15 on C14 equatorial", "delta_e_kcal_per_mol": 3.71}
{"conformer": "4", "shape": "C4-C5-C6-N7 -1°; C6-N7-C8-C9 -118°; N7 on C8 equatorial; F13 on C12 equatorial; F15 on C14 axial", "delta_e_kcal_per_mol": 3.99}

Cc1ccc(/C=N/O)[nH]1

{"conformer": "1", "shape": "C4-C5-C6-N7 -180°; C6-N7-O8-H16 -179°", "delta_e_kcal_per_mol": 0.00}
{"conformer": "2", "shape": "C4-C5-C6-N7 0°; C6-N7-O8-H16 180°", "delta_e_kcal_per_mol": 3.77}

Cc1ccc(/C=N\O)c(/C=N/c2ccc(N)c(N(C)C)n2)c1N

{"conformer": "1", "shape": "C4-C5-C6-N7 -119°; C6-N7-O8-H30 -179°; C5-C9-C10-N11 -176°; C10-N11-C12-C13 173°; C14-C15-N16-H34 -153°; hydrogen bond N23-H···N11 1.90 Å", "delta_e_kcal_per_mol": 0.00}
{"conformer": "2", "shape": "C4-C5-C6-N7 119°; C6-N7-O8-H30 -179°; C5-C9-C10-N11 175°; C10-N11-C12-C13 169°; C14-C15-N16-H34 -153°; hydrogen bond N23-H···N11 1.90 Å", "delta_e_kcal_per_mol": 0.06}
{"conformer": "3", "shape": "C4-C5-C6-N7 -50°; C6-N7-O8-H30 -177°; C5-C9-C10-N11 177°; C10-N11-C12-C13 -170°; C14-C15-N16-H34 152°; hydrogen bond N23-H···N11 1.90 Å", "delta_e_kcal_per_mol": 0.44}
{"conformer": "4", "shape": "C4-C5-C6-N7 49°; C6-N7-O8-H30 177°; C5-C9-C10-N11 -177°; C10-N11-C12-C13 178°; C14-C15-N16-H34 152°; hydrogen bond N23-H···N11 1.90 Å", "delta_e_kcal_per_mol": 0.49}

Cc1ccc(/C=N/O)c(Cl)c1C(F)F

{"conformer": "1", "shape": "C4-C5-C6-N7 3°; C6-N7-O8-H21 -180°; C9-C11-C12-F13 -114°", "delta_e_kcal_per_mol": 0.00}
{"conformer": "2", "shape": "C4-C5-C6-N7 3°; C6-N7-O8-H21 -180°; C9-C11-C12-F13 59°", "delta_e_kcal_per_mol": 2.12}
{"conformer": "3", "shape": "C4-C5-C6-N7 -165°; C6-N7-O8-H21 -180°; C9-C11-C12-F13 -129°", "delta_e_kcal_per_mol": 3.40}

Cc1ccc(/C=N/O)c(/N=N/[C@@]23C[C@@H](CCO)CC[C@H]2CCN3)c1

{"conformer": "1", "shape": "C4-C5-C6-N7 143°; C6-N7-O8-H31 171°; C5-C9-N10-N11 138°; N10-N11-C12-C13 80°; C13-C14-C15-C16 81°; hydrogen bond O8-H···O17 1.93 Å; hydrogen bond O17-H···N7 2.18 Å", "delta_e_kcal_per_mol": 0.00}
{"conformer": "2", "shape": "C4-C5-C6-N7 -5°; C6-N7-O8-H31 180°; C5-C9-N10-N11 -164°; N10-N11-C12-C13 120°; C13-C14-C15-C16 -166°", "delta_e_kcal_per_mol": 1.42}
{"conformer": "3", "shape": "C4-C5-C6-N7 5°; C6-N7-O8-H31 -179°; C5-C9-N10-N11 173°; N10-N11-C12-C13 118°; C13-C14-C15-C16 -154°", "delta_e_kcal_per_mol": 2.50}
{"conformer": "4", "shape": "C4-C5-C6-N7 6°; C6-N7-O8-H31 -179°; C5-C9-N10-N11 166°; N10-N11-C12-C13 117°; C13-C14-C15-C16 73°", "delta_e_kcal_per_mol": 2.86}